Enthalpies of homolysis, calculated (gas phase, 298.15 K, ±2 kJ/mol)

C=CCC#CNC(C)=O

{"bond": "C-C", "radicals_formed": "[CH]=C (vinyl radical) + [CH2]C#CNC(C)=O", "enthalpy_of_homolysis_kj_per_mol": 367}
{"bond": "C-C", "radicals_formed": "[CH2]C=C (allyl radical) + [C]#CNC(C)=O", "enthalpy_of_homolysis_kj_per_mol": 412}
{"bond": "C-N", "radicals_formed": "[C]#CCC=C + CC([NH])=O", "enthalpy_of_homolysis_kj_per_mol": 526}
{"bond": "C-N", "radicals_formed": "C=CCC#C[NH] + C[C]=O (acetyl radical)", "enthalpy_of_homolysis_kj_per_mol": 327}
{"bond": "C-C", "radicals_formed": "C=CCC#CN[C]=O + [CH3] (methyl radical)", "enthalpy_of_homolysis_kj_per_mol": 382}
{"bond": "C-H", "radicals_formed": "[CH]=CCC#CNC(C)=O + [H] (hydrogen atom)", "enthalpy_of_homolysis_kj_per_mol": 469}
{"bond": "C-H", "radicals_formed": "C=[C]CC#CNC(C)=O + [H] (hydrogen atom)", "enthalpy_of_homolysis_kj_per_mol": 457}
{"bond": "C-H", "radicals_formed": "C=C[CH]C#CNC(C)=O + [H] (hydrogen atom)", "enthalpy_of_homolysis_kj_per_mol": 324}
{"bond": "N-H", "radicals_formed": "C=CCC#C[N]C(C)=O + [H] (hydrogen atom)", "enthalpy_of_homolysis_kj_per_mol": 388}
{"bond": "C-H", "radicals_formed": "[CH2]C(=O)NC#CCC=C + [H] (hydrogen atom)", "enthalpy_of_homolysis_kj_per_mol": 412}

O=CC=CC(=O)O

{"bond": "C-C", "radicals_formed": "[CH]=O (formyl radical) + [CH]=CC(=O)O", "enthalpy_of_homolysis_kj_per_mol": 401}
{"bond": "C-C", "radicals_formed": "[CH]=CC=O + O=[C]O", "enthalpy_of_homolysis_kj_per_mol": 432}
{"bond": "C-O", "radicals_formed": "O=[C]C=CC=O + [OH] (hydroxyl radical)", "enthalpy_of_homolysis_kj_per_mol": 458}
{"bond": "C-H", "radicals_formed": "O=[C]C=CC(=O)O + [H] (hydrogen atom)", "enthalpy_of_homolysis_kj_per_mol": 334}
{"bond": "C-H", "radicals_formed": "O=C[C]=CC(=O)O + [H] (hydrogen atom)", "enthalpy_of_homolysis_kj_per_mol": 464}
{"bond": "C-H", "radicals_formed": "O=CC=[C]C(=O)O + [H] (hydrogen atom)", "enthalpy_of_homolysis_kj_per_mol": 472}
{"bond": "O-H", "radicals_formed": "[O]C(=O)C=CC=O + [H] (hydrogen atom)", "enthalpy_of_homolysis_kj_per_mol": 464}

CC(=N)OCC(N)=O

{"bond": "C-C", "radicals_formed": "[CH3] (methyl radical) + N=[C]OCC(N)=O", "enthalpy_of_homolysis_kj_per_mol": 401}
{"bond": "C-O", "radicals_formed": "C[C]=N + NC(=O)C[O]", "enthalpy_of_homolysis_kj_per_mol": 404}
{"bond": "C-O", "radicals_formed": "CC(=N)[O] + [CH2]C(N)=O", "enthalpy_of_homolysis_kj_per_mol": 319}
{"bond": "C-C", "radicals_formed": "[CH2]OC(C)=N + N[C]=O", "enthalpy_of_homolysis_kj_per_mol": 361}
{"bond": "C-N", "radicals_formed": "CC(=N)OC[C]=O + [NH2] (amino radical)", "enthalpy_of_homolysis_kj_per_mol": 418}
{"bond": "C-H", "radicals_formed": "[CH2]C(=N)OCC(N)=O + [H] (hydrogen atom)", "enthalpy_of_homolysis_kj_per_mol": 403}
{"bond": "N-H", "radicals_formed": "CC(=[N])OCC(N)=O + [H] (hydrogen atom)", "enthalpy_of_homolysis_kj_per_mol": 414}
{"bond": "C-H", "radicals_formed": "CC(=N)O[CH]C(N)=O + [H] (hydrogen atom)", "enthalpy_of_homolysis_kj_per_mol": 387}
{"bond": "N-H", "radicals_formed": "CC(=N)OCC([NH])=O + [H] (hydrogen atom)", "enthalpy_of_homolysis_kj_per_mol": 482}

NC(=O)N1CCC(O)C1

{"bond": "C-N", "radicals_formed": "[NH2] (amino radical) + O=[C]N1CCC(O)C1", "enthalpy_of_homolysis_kj_per_mol": 405}
{"bond": "C-N", "radicals_formed": "N[C]=O + OC1CC[N]C1", "enthalpy_of_homolysis_kj_per_mol": 374}
{"bond": "C-O", "radicals_formed": "NC(=O)N1C[CH]CC1 + [OH] (hydroxyl radical)", "enthalpy_of_homolysis_kj_per_mol": 399}
{"bond": "N-H", "radicals_formed": "[NH]C(=O)N1CCC(O)C1 + [H] (hydrogen atom)", "enthalpy_of_homolysis_kj_per_mol": 450}
{"bond": "C-H", "radicals_formed": "NC(=O)N1[CH]CC(O)C1 + [H] (hydrogen atom)", "enthalpy_of_homolysis_kj_per_mol": 382}
{"bond": "C-H", "radicals_formed": "NC(=O)N1C[CH]C(O)C1 + [H] (hydrogen atom)", "enthalpy_of_homolysis_kj_per_mol": 417}
{"bond": "C-H", "radicals_formed": "NC(=O)N1CC[C](O)C1 + [H] (hydrogen atom)", "enthalpy_of_homolysis_kj_per_mol": 401}
{"bond": "O-H", "radicals_formed": "NC(=O)N1CCC([O])C1 + [H] (hydrogen atom)", "enthalpy_of_homolysis_kj_per_mol": 444}
{"bond": "C-H", "radicals_formed": "NC(=O)N1[CH]C(O)CC1 + [H] (hydrogen atom)", "enthalpy_of_homolysis_kj_per_mol": 381}

CCS(=O)(=O)NCC#N

{"bond": "C-C", "radicals_formed": "[CH3] (methyl radical) + [CH2]S(=O)(=O)NCC#N", "enthalpy_of_homolysis_kj_per_mol": 391}
{"bond": "C-S", "radicals_formed": "[CH2]C (ethyl radical) + N#CCN[S](=O)=O", "enthalpy_of_homolysis_kj_per_mol": 321}
{"bond": "N-S", "radicals_formed": "CC[S](=O)=O + N#CC[NH]", "enthalpy_of_homolysis_kj_per_mol": 313}
{"bond": "C-N", "radicals_formed": "CCS([NH])(=O)=O + [CH2]C#N", "enthalpy_of_homolysis_kj_per_mol": 325}
{"bond": "C-C", "radicals_formed": "[CH2]NS(=O)(=O)CC + [C]#N", "enthalpy_of_homolysis_kj_per_mol": 469}
{"bond": "C-H", "radicals_formed": "[CH2]CS(=O)(=O)NCC#N + [H] (hydrogen atom)", "enthalpy_of_homolysis_kj_per_mol": 423}
{"bond": "C-H", "radicals_formed": "C[CH]S(=O)(=O)NCC#N + [H] (hydrogen atom)", "enthalpy_of_homolysis_kj_per_mol": 416}
{"bond": "N-H", "radicals_formed": "CCS(=O)(=O)[N]CC#N + [H] (hydrogen atom)", "enthalpy_of_homolysis_kj_per_mol": 428}
{"bond": "C-H", "radicals_formed": "CCS(=O)(=O)N[CH]C#N + [H] (hydrogen atom)", "enthalpy_of_homolysis_kj_per_mol": 365}

CC(C=O)CN

{"bond": "C-C", "radicals_formed": "[CH3] (methyl radical) + NC[CH]C=O", "enthalpy_of_homolysis_kj_per_mol": 341}
{"bond": "C-C", "radicals_formed": "C[CH]CN + [CH]=O (formyl radical)", "enthalpy_of_homolysis_kj_per_mol": 350}
{"bond": "C-C", "radicals_formed": "C[CH]C=O + [CH2]N", "enthalpy_of_homolysis_kj_per_mol": 303}
{"bond": "C-N", "radicals_formed": "[CH2]C(C)C=O + [NH2] (amino radical)", "enthalpy_of_homolysis_kj_per_mol": 363}
{"bond": "C-H", "radicals_formed": "[CH2]C(C=O)CN + [H] (hydrogen atom)", "enthalpy_of_homolysis_kj_per_mol": 425}
{"bond": "C-H", "radicals_formed": "C[C](C=O)CN + [H] (hydrogen atom)", "enthalpy_of_homolysis_kj_per_mol": 370}
{"bond": "C-H", "radicals_formed": "CC([C]=O)CN + [H] (hydrogen atom)", "enthalpy_of_homolysis_kj_per_mol": 375}
{"bond": "C-H", "radicals_formed": "CC([CH]N)C=O + [H] (hydrogen atom)", "enthalpy_of_homolysis_kj_per_mol": 383}
{"bond": "N-H", "radicals_formed": "CC(C=O)C[NH] + [H] (hydrogen atom)", "enthalpy_of_homolysis_kj_per_mol": 420}